One bond to hydrogen stretched or pressed, calculated positions (Å) and forces (meV/Å, ±9). Atoms in the order of the SMILES, hydrogens last

molecule,bond,relaxed length (Å),length (Å),"force on H, away from its neighbour (meV/Å)",energy above the relaxed shape (meV)
CN(C)/C=C/C=C/S,S8–H19,1.339,1.607,-3475,593

CN(C)/C=C/C=C/S

atom,x (Å),y (Å),z (Å),Fx (meV/Å),Fy (meV/Å),Fz (meV/Å)
C1,1.226,0.219,1.952,-17,6,-13
N2,1.524,0.566,0.582,-24,-24,13
C3,2.218,1.827,0.416,25,38,10
C4,0.565,0.275,-0.361,-4,4,-4
C5,-0.562,-0.447,-0.183,-30,13,5
C6,-1.439,-0.755,-1.290,53,0,-12
C7,-2.566,-1.475,-1.180,-122,-66,-19
S8,-3.679,-1.655,-2.530,-507,-3368,435
H9,0.361,0.772,2.341,10,-1,-3
H10,1.016,-0.846,2.027,-1,-5,-3
H11,2.092,0.443,2.570,13,1,3
H12,1.616,2.681,0.750,8,-20,-5
H13,2.464,1.969,-0.634,-2,-2,0
H14,3.144,1.811,0.988,-17,0,-8
H15,0.792,0.659,-1.349,4,4,3
H16,-0.834,-0.822,0.795,2,2,-6
H17,-1.164,-0.366,-2.265,17,-8,-24
H18,-2.877,-1.885,-0.227,6,19,-16
H19,-3.939,-3.233,-2.376,587,3407,-355